**Computed enthalpies of homolysis (gas phase, 298.15 K, some bonds left out, ±2 kJ/mol)**

C#Cc1ccc(C2CC2)cn1:

bond	radicals formed	enthalpy of homolysis (kJ/mol)
C-C	[C]#C + [c]1ccc(C2CC2)cn1	559.2
C-C	C#Cc1cc[c]cn1 + [CH]1CC1	477.0
C-H	[C]#Cc1ccc(C2CC2)cn1 + [H]	550.5
C-H	C#Cc1[c]cc(C2CC2)cn1 + [H]	475.2
C-H	C#Cc1c[c]c(C2CC2)cn1 + [H]	467.6
C-H	C#Cc1ccc([C]2CC2)cn1 + [H]	405.2
C-H	C#Cc1ccc(C2[CH]C2)cn1 + [H]	453.7
C-H	C#Cc1ccc(C2CC2)[c]n1 + [H]	443.9

O=C1NC(=O)C(C(F)F)C1CF:

bond	radicals formed	enthalpy of homolysis (kJ/mol)
C-C	O=C1[CH]C(CF)C(=O)N1 + F[CH]F	377.7
C-F	O=C1NC(=O)C(CF)C1[CH]F + [F]	507.8
C-C	O=C1[CH]C(C(F)F)C(=O)N1 + [CH2]F	369.4
C-F	[CH2]C1C(=O)NC(=O)C1C(F)F + [F]	474.1
N-H	O=C1[N]C(=O)C(C(F)F)C1CF + [H]	518.5
C-H	O=C1NC(=O)C(CF)[C]1C(F)F + [H]	406.4
C-H	O=C1NC(=O)C([C](F)F)C1CF + [H]	434.3
C-H	O=C1NC(=O)C(C(F)F)[C]1CF + [H]	400.1
C-H	O=C1NC(=O)C(C(F)F)C1[CH]F + [H]	426.9

C=CC(NC=CCC(C)=O)NC(C)=O:

bond	radicals formed	enthalpy of homolysis (kJ/mol)
C-C	[CH]=C + CC(=O)CC=CN[CH]NC(C)=O	383.2
C-N	C=C[CH]NC(C)=O + CC(=O)CC=C[NH]	220.3
C-N	C=CC([NH])NC(C)=O + [CH]=CCC(C)=O	425.6
C-C	[CH]=CNC(C=C)NC(C)=O + [CH2]C(C)=O	408.5
C-C	[CH2]C=CNC(C=C)NC(C)=O + C[C]=O	283.5
C-C	C=CC(NC=CC[C]=O)NC(C)=O + [CH3]	353.9
C-N	C=C[CH]NC=CCC(C)=O + CC([NH])=O	307.4
C-N	C=CC([NH])NC=CCC(C)=O + C[C]=O	404.3
C-C	C=CC(N[C]=O)NC=CCC(C)=O + [CH3]	369.9
C-H	[CH]=CC(NC=CCC(C)=O)NC(C)=O + [H]	470.1
C-H	C=[C]C(NC=CCC(C)=O)NC(C)=O + [H]	458.4
C-H	C=C[C](NC=CCC(C)=O)NC(C)=O + [H]	330.8
N-H	C=CC([N]C=CCC(C)=O)NC(C)=O + [H]	363.5
C-H	C=CC(N[C]=CCC(C)=O)NC(C)=O + [H]	444.9
C-H	C=CC(NC=[C]CC(C)=O)NC(C)=O + [H]	464.2
C-H	C=CC(NC=C[CH]C(C)=O)NC(C)=O + [H]	321.6
C-H	[CH2]C(=O)CC=CNC(C=C)NC(C)=O + [H]	403.4
N-H	C=CC([N]C(C)=O)NC=CCC(C)=O + [H]	452.3
C-H	[CH2]C(=O)NC(C=C)NC=CCC(C)=O + [H]	411.4

CCCC=NCCN:

bond	radicals formed	enthalpy of homolysis (kJ/mol)
C-C	[CH3] + [CH2]CC=NCCN	376.2
C-C	[CH2]C + [CH2]C=NCCN	324.8
C-C	[CH2]CC + [CH]=NCCN	377.8
C-N	CCCC=[N] + [CH2]CN	319.6
C-C	[CH2]N=CCCC + [CH2]N	302.3
C-N	[CH2]CN=CCCC + [NH2]	365.2
C-H	[CH2]CCC=NCCN + [H]	425.0
C-H	C[CH]CC=NCCN + [H]	414.1
C-H	CC[CH]C=NCCN + [H]	366.1
C-H	CCC[C]=NCCN + [H]	405.2
C-H	CCCC=N[CH]CN + [H]	366.2
C-H	CCCC=NC[CH]N + [H]	388.7
N-H	CCCC=NCC[NH] + [H]	417.9

CNC1CSNC1(OC)C(F)(F)C=Cc1ncccc1CC(C)C:

bond	radicals formed	enthalpy of homolysis (kJ/mol)
C-N	[CH3] + COC1(C(F)(F)C=Cc2ncccc2CC(C)C)NSCC1[NH]	346.0
C-N	C[NH] + COC1(C(F)(F)C=Cc2ncccc2CC(C)C)[CH]CSN1	349.9
C-O	CNC1CSN[C]1C(F)(F)C=Cc1ncccc1CC(C)C + C[O]	348.4
C-C	CNC1CSN[C]1OC + CC(C)Cc1cccnc1C=C[C](F)F	300.2
C-F	CNC1CSNC1(OC)[C](F)C=Cc1ncccc1CC(C)C + [F]	428.5
C-C	CNC1CSNC1(OC)[C](F)F + [CH]=Cc1ncccc1CC(C)C	445.5
C-C	[CH]=CC(F)(F)C1(OC)NSCC1NC + CC(C)Cc1[c]nccc1	479.0
C-C	CNC1CSNC1(OC)C(F)(F)C=Cc1[c]cccn1 + [CH2]C(C)C	431.9
C-C	[CH2]c1cccnc1C=CC(F)(F)C1(OC)NSCC1NC + C[CH]C	335.2
C-C	C[CH]Cc1cccnc1C=CC(F)(F)C1(OC)NSCC1NC + [CH3]	374.4
C-H	[CH2]NC1CSNC1(OC)C(F)(F)C=Cc1ncccc1CC(C)C + [H]	401.1
N-H	C[N]C1CSNC1(OC)C(F)(F)C=Cc1ncccc1CC(C)C + [H]	407.5
C-H	CN[C]1CSNC1(OC)C(F)(F)C=Cc1ncccc1CC(C)C + [H]	385.4
C-H	CNC1[CH]SNC1(OC)C(F)(F)C=Cc1ncccc1CC(C)C + [H]	397.6
N-H	CNC1CS[N]C1(OC)C(F)(F)C=Cc1ncccc1CC(C)C + [H]	336.7
C-H	[CH2]OC1(C(F)(F)C=Cc2ncccc2CC(C)C)NSCC1NC + [H]	421.0
C-H	CNC1CSNC1(OC)C(F)(F)[C]=Cc1ncccc1CC(C)C + [H]	479.3
C-H	CNC1CSNC1(OC)C(F)(F)C=[C]c1ncccc1CC(C)C + [H]	448.3
C-H	CNC1CSNC1(OC)C(F)(F)C=Cc1n[c]ccc1CC(C)C + [H]	460.6
C-H	CNC1CSNC1(OC)C(F)(F)C=Cc1nc[c]cc1CC(C)C + [H]	486.7
C-H	CNC1CSNC1(OC)C(F)(F)C=Cc1ncc[c]c1CC(C)C + [H]	481.1
C-H	CNC1CSNC1(OC)C(F)(F)C=Cc1ncccc1[CH]C(C)C + [H]	394.5
C-H	CNC1CSNC1(OC)C(F)(F)C=Cc1ncccc1C[C](C)C + [H]	417.5
C-H	[CH2]C(C)Cc1cccnc1C=CC(F)(F)C1(OC)NSCC1NC + [H]	438.3

CN(C)C1CSCC1SCn1ccc(S(C)(=O)=O)n1:

bond	radicals formed	enthalpy of homolysis (kJ/mol)
C-N	[CH3] + C[N]C1CSCC1SCn1ccc(S(C)(=O)=O)n1	324.1
C-N	C[N]C + CS(=O)(=O)c1ccn(CSC2[CH]CSC2)n1	324.8
C-S	CN(C)C1[CH]CSC1 + CS(=O)(=O)c1ccn(C[S])n1	323.2
C-S	CN(C)C1CSCC1[S] + [CH2]n1ccc(S(C)(=O)=O)n1	289.6
C-N	[CH2]SC1CSCC1N(C)C + CS(=O)(=O)C1=N[N]C=C1	389.8
C-S	CN(C)C1CSCC1SCn1cc[c]n1 + C[S](=O)=O	361.6
C-S	CN(C)C1CSCC1SCn1ccc([S](=O)=O)n1 + [CH3]	306.0
C-H	[CH2]N(C)C1CSCC1SCn1ccc(S(C)(=O)=O)n1 + [H]	382.9
C-H	CN(C)[C]1CSCC1SCn1ccc(S(C)(=O)=O)n1 + [H]	363.7
C-H	CN(C)C1[CH]SCC1SCn1ccc(S(C)(=O)=O)n1 + [H]	378.4
C-H	CN(C)C1CS[CH]C1SCn1ccc(S(C)(=O)=O)n1 + [H]	372.6
C-H	CN(C)C1CSC[C]1SCn1ccc(S(C)(=O)=O)n1 + [H]	386.4
C-H	CN(C)C1CSCC1S[CH]n1ccc(S(C)(=O)=O)n1 + [H]	384.6
C-H	CN(C)C1CSCC1SCn1[c]cc(S(C)(=O)=O)n1 + [H]	504.1
C-H	CN(C)C1CSCC1SCn1c[c]c(S(C)(=O)=O)n1 + [H]	512.7
C-H	[CH2]S(=O)(=O)c1ccn(CSC2CSCC2N(C)C)n1 + [H]	436.6